Conformers of NN/C(=N/O)OCN1C[C@@H](O)[C@@H](OC(F)(F)F)[C@H]1B(O)OC=O, computed (gas phase, atoms numbered as in the SMILES, hydrogens last, machine-learned potential, ±0.1 kcal/mol):

conformer: shape | energy above the lowest (kcal/mol)
1: H24-N1-N2-C3 27°; N1-N2-C3-N4 19°; C3-N4-O5-H27 180°; N2-C3-O6-C7 -130°; C3-O6-C7-N8 142°; hydrogen bond O20-H···N8 2.23 Å | 0.00
2: H24-N1-N2-C3 86°; N1-N2-C3-N4 -122°; C3-N4-O5-H27 -5°; N2-C3-O6-C7 25°; C3-O6-C7-N8 76°; hydrogen bond O20-H···O23 1.91 Å | 0.22
3: H24-N1-N2-C3 28°; N1-N2-C3-N4 19°; C3-N4-O5-H27 179°; N2-C3-O6-C7 -129°; C3-O6-C7-N8 141°; hydrogen bond O20-H···O23 1.91 Å | 0.78
4: H24-N1-N2-C3 -154°; N1-N2-C3-N4 17°; C3-N4-O5-H27 178°; N2-C3-O6-C7 -126°; C3-O6-C7-N8 141°; hydrogen bond O20-H···N8 2.09 Å | 6.62